**Computed reaction thermochemistry (gas phase, 298.15 K, ±3 kJ/mol)**

reaction: ΔH (kJ/mol)
O=C(CO)CC(F)(F)F + NO = OCC(CC(F)(F)F)=NO + O: -44.2
O=C(CO)CC(F)(F)F + CN = CN=C(CO)CC(F)(F)F + O: -13.6